Acidities (calculated, isolated molecules, 298.15 K, machine-learned potential, ±0.5 kcal/mol)

O=S(=O)(Cc1ccccc1)NCCl

ion formed	atom	deprotonation enthalpy (kcal/mol)
O=S(=O)([CH-]c1ccccc1)NCCl	C	349.8

O=C(CCO)CB(O)O

ion formed	atom	deprotonation enthalpy (kcal/mol)
O=C(CCO)CB([O-])O	O	337.9
O=C([CH-]B(O)O)CCO	C	338.7

CC#CC=CC(=O)O

ion formed	atom	deprotonation enthalpy (kcal/mol)
CC#CC=CC(=O)[O-]	O	341.6

CC(O)C(O)S(C)=O

ion formed	atom	deprotonation enthalpy (kcal/mol)
CC(O)C([O-])S(C)=O	O	347.1
CC([O-])C(O)S(C)=O	O	358.1
[CH2-]S(=O)C(O)C(C)O	C	362.9
CC(O)[C-](O)S(C)=O	C	371.6